Calculated effects of one substituent (gas phase, 298.15 K, ±0.5 kcal/mol)

Bond dissociation enthalpy

{"substituent": "nitro", "molecule": "CC(=O)ON1CCN([N+](=O)[O-])CC1", "product": "CC(=O)ON1[CH]CN([N+](=O)[O-])CC1 + [H]", "bond_dissociation_enthalpy_kcal_per_mol": 95.8}
{"substituent": "dimethylamino", "molecule": "CC(=O)ON1CCN(N(C)C)CC1", "product": "CC(=O)ON1[CH]CN(N(C)C)CC1 + [H]", "bond_dissociation_enthalpy_kcal_per_mol": 96.0}
{"substituent": "tert-butyl", "molecule": "CC(=O)ON1CCN(C(C)(C)C)CC1", "product": "CC(=O)ON1[CH]CN(C(C)(C)C)CC1 + [H]", "bond_dissociation_enthalpy_kcal_per_mol": 96.4}
{"substituent": "fluoro", "molecule": "CC(=O)ON1CCN(F)CC1", "product": "CC(=O)ON1[CH]CN(F)CC1 + [H]", "bond_dissociation_enthalpy_kcal_per_mol": 96.4}
{"substituent": "carbamoyl", "molecule": "CC(=O)ON1CCN(C(N)=O)CC1", "product": "CC(=O)ON1[CH]CN(C(N)=O)CC1 + [H]", "bond_dissociation_enthalpy_kcal_per_mol": 97.1}

{"substituent": "methyl", "molecule": "CCSC(=O)CC(C)(C)C", "product": "CCS[C]=O + [CH2]C(C)(C)C", "bond_dissociation_enthalpy_kcal_per_mol": 83.1}
{"substituent": "H", "molecule": "CSC(=O)CC(C)(C)C", "product": "CS[C]=O + [CH2]C(C)(C)C", "bond_dissociation_enthalpy_kcal_per_mol": 83.4}
{"substituent": "4-methoxyphenyl", "molecule": "COc1ccc(CSC(=O)CC(C)(C)C)cc1", "product": "COc1ccc(CS[C]=O)cc1 + [CH2]C(C)(C)C", "bond_dissociation_enthalpy_kcal_per_mol": 84.3}
{"substituent": "difluoromethyl", "molecule": "CC(C)(C)CC(=O)SCC(F)F", "product": "[CH2]C(C)(C)C + O=[C]SCC(F)F", "bond_dissociation_enthalpy_kcal_per_mol": 85.0}
{"substituent": "carboxy", "molecule": "CC(C)(C)CC(=O)SCC(=O)O", "product": "[CH2]C(C)(C)C + O=[C]SCC(=O)O", "bond_dissociation_enthalpy_kcal_per_mol": 85.4}

Deprotonation enthalpy

{"substituent": "2-hydroxyethyl", "molecule": "N#Cc1ccc(CC(=O)CCO)cc1", "product": "N#Cc1ccc([CH-]C(=O)CCO)cc1", "deprotonation_enthalpy_kcal_per_mol": 328.5}
{"substituent": "mercapto", "molecule": "N#Cc1ccc(CC(=O)S)cc1", "product": "N#Cc1ccc([CH-]C(=O)S)cc1", "deprotonation_enthalpy_kcal_per_mol": 329.5}
{"substituent": "phenoxy", "molecule": "N#Cc1ccc(CC(=O)Oc2ccccc2)cc1", "product": "N#Cc1ccc([CH-]C(=O)Oc2ccccc2)cc1", "deprotonation_enthalpy_kcal_per_mol": 332.4}
{"substituent": "methyl", "molecule": "CC(=O)Cc1ccc(C#N)cc1", "product": "CC(=O)[CH-]c1ccc(C#N)cc1", "deprotonation_enthalpy_kcal_per_mol": 335.9}
{"substituent": "methoxy", "molecule": "COC(=O)Cc1ccc(C#N)cc1", "product": "COC(=O)[CH-]c1ccc(C#N)cc1", "deprotonation_enthalpy_kcal_per_mol": 337.9}